Computed bond lengths and angles (isolated molecules, atoms numbered as in the SMILES, hydrogens last)

S[C@@]12CCN[C@H]1NCS2

| bond | length (Å) |
| --- | --- |
| S1-C2 | 1.824 |
| C2-C3 | 1.520 |
| C3-C4 | 1.557 |
| C4-N5 | 1.491 |
| N5-C6 | 1.441 |
| C6-N7 | 1.437 |
| N7-C8 | 1.450 |
| C8-S9 | 1.907 |
| C6-C2 | 1.536 |
| S9-C2 | 1.794 |

| angle | value (degrees) |
| --- | --- |
| S1-C2-C3 | 112.4 |
| S1-C2-C6 | 112.6 |
| S1-C2-S9 | 105.9 |
| C3-C2-C6 | 99.1 |
| C3-C2-S9 | 124.3 |
| C6-C2-S9 | 101.7 |
| C2-C3-C4 | 101.7 |
| C3-C4-N5 | 106.3 |
| C4-N5-C6 | 104.4 |
| N5-C6-N7 | 120.1 |
| N5-C6-C2 | 102.3 |
| N7-C6-C2 | 108.7 |
| C6-N7-C8 | 103.8 |
| N7-C8-S9 | 109.5 |

S[C@@]12CNCCC[C@@H]1CC[C@@H]1OCN[C@H]12

| bond | length (Å) |
| --- | --- |
| S1-C2 | 1.839 |
| C2-C3 | 1.543 |
| C3-N4 | 1.451 |
| N4-C5 | 1.454 |
| C5-C6 | 1.527 |
| C6-C7 | 1.529 |
| C7-C8 | 1.541 |
| C8-C9 | 1.543 |
| C9-C10 | 1.535 |
| C10-C11 | 1.506 |
| C11-O12 | 1.419 |
| O12-C13 | 1.449 |
| C13-N14 | 1.454 |
| N14-C15 | 1.461 |
| C8-C2 | 1.555 |
| C15-C11 | 1.513 |
| C15-C2 | 1.517 |

| angle | value (degrees) |
| --- | --- |
| S1-C2-C3 | 102.2 |
| S1-C2-C8 | 111.1 |
| S1-C2-C15 | 112.2 |
| C3-C2-C8 | 114.0 |
| C3-C2-C15 | 109.7 |
| C8-C2-C15 | 107.7 |
| C2-C3-N4 | 111.6 |
| C3-N4-C5 | 115.1 |
| N4-C5-C6 | 111.0 |
| C5-C6-C7 | 113.9 |
| C6-C7-C8 | 114.1 |
| C7-C8-C9 | 109.6 |
| C7-C8-C2 | 114.8 |
| C9-C8-C2 | 112.3 |